Computed reaction enthalpies from bond strengths (gas phase, 298.15 K, bond dissociation enthalpies in kJ/mol, ±2 kJ/mol):

NCC(=O)OCC=O + OO -> O=CO + NCC(=O)OCO; broken C-C in NCC(=O)OCC=O 339.4, O-O in OO 209.5; formed C-O in O=CO 456.8, C-O in NCC(=O)OCO 421.1; ΔH 548.9 - 877.9 = -329.0 kJ/mol